Vibrations of N[C@@H](OC(=O)[C@@H]1OCC[C@H]2CCC[C@@H]21)N1CCCC1, C14H24N2O3 (calculated, gas phase, harmonic)

Frequencies (harmonic, cm-1): 22, 28, 41, 68, 83, 86, 99, 117, 148, 172, 195, 232, 248, 279, 296, 324, 331, 346, 367, 401, 450, 486, 513, 523, 574, 601, 618, 643, 658, 721, 764, 781, 809, 823, 840, 852, 858, 873, 906, 912, 922, 929, 930, 950, 963, 984, 992, 1005, 1029, 1039, 1054, 1088, 1103, 1122, 1134, 1140, 1143, 1164, 1173, 1194, 1199, 1213, 1218, 1236, 1251, 1252, 1269, 1274, 1277, 1287, 1298, 1312, 1322, 1324, 1329, 1332, 1341, 1348, 1353, 1355, 1368, 1384, 1391, 1399, 1410, 1413, 1431, 1473, 1486, 1493, 1495, 1500, 1507, 1514, 1520, 1525, 1543, 1663, 1758, 2985, 2999, 3007, 3013, 3027, 3041, 3045, 3060, 3066, 3066, 3067, 3074, 3080, 3084, 3088, 3090, 3099, 3117, 3117, 3119, 3121, 3130, 3527, 3618
Zero-point energy: 240.0 kcal/mol
Entropy at 298.15 K (vibrations below 60 cm^-1 counted as 60): 573.8 J/(mol K)
Rotational constants (GHz): 0.674, 0.228, 0.190